# Calculated electron affinities of radicals (gas phase, 298.15 K, ±0.6 kcal/mol)

radical	anion	electron affinity (kcal/mol)
[CH2]C(=O)NCC(=O)C=Cc1ccc(C)cc1	[CH2-]C(=O)NCC(=O)C=Cc1ccc(C)cc1	43.6
[CH2]C(=O)NCC(=O)C=Cc1ccc(Cl)cc1	[CH2-]C(=O)NCC(=O)C=Cc1ccc(Cl)cc1	45.6
CC(C)(C)[CH]C(=O)C=CCN	CC(C)(C)[CH-]C(=O)C=CCN	48.2
CC(=O)N[CH]C(=O)C=Cc1ccc(C)cc1	CC(=O)N[CH-]C(=O)C=Cc1ccc(C)cc1	48.8
CC(C)(C)[CH]C(=O)C=CC1CO1	CC(C)(C)[CH-]C(=O)C=CC1CO1	50.9
CC(=O)N[CH]C(=O)C=Cc1ccc(Cl)cc1	CC(=O)N[CH-]C(=O)C=Cc1ccc(Cl)cc1	52.4
CC(C)(C)C=CC(=O)[CH]OC(F)(F)F	CC(C)(C)C=CC(=O)[CH-]OC(F)(F)F	52.6
CC(=O)OC=CC(=O)[CH][SiH3]	CC(=O)OC=CC(=O)[CH-][SiH3]	59.9
CC(=O)O[CH]C(=O)C=CS(C)(=O)=O	CC(=O)O[CH-]C(=O)C=CS(C)(=O)=O	63.0
[CH2]C(=O)OCC(=O)C=CS(C)(=O)=O	[CH2-]C(=O)OCC(=O)C=CS(C)(=O)=O	63.4
[CH2]C(=O)OC=CC(=O)C[SiH3]	[CH2-]C(=O)OC=CC(=O)C[SiH3]	64.1
[CH2]S(=O)(=O)C=CC(=O)COC(C)=O	[CH2-]S(=O)(=O)C=CC(=O)COC(C)=O	65.2
CC(=O)[N]CC(=O)C=Cc1ccc(C)cc1	CC(=O)[N-]CC(=O)C=Cc1ccc(C)cc1	73.5
CC(=O)[N]CC(=O)C=Cc1ccc(Cl)cc1	CC(=O)[N-]CC(=O)C=Cc1ccc(Cl)cc1	77.2